Calculated isomers (isolated molecules, 298.15 K, machine-learned potential, ±0.2 kcal/mol)

**C11H20**

isomer: enthalpy above the lowest of these (kcal/mol)
- C=CC[C@@H]1CC[C@@H]1C(C)(C)C: 3.5
- C=CC[C@@H]1CC[C@H]1C(C)(C)C: 0.0

**C11H15NS**

- CSCN(C)/C=C\c1ccccc1: 4.4
- CSCN(C)/C=C/c1ccccc1: 0.0

**C11H7N**

- C#C/C=C\c1cccc(C#N)c1: 0.3
- C#C/C=C/c1cccc(C#N)c1: 0.0